**Geometry and vibrations (calculated, isolated molecules, Å, at the energy minimum)**

**CC(=O)Nc1cc2cc(NCc3nn[nH]n3)ncc2[nH]1, C11H12N8O**

32
C11H12N8O
N 0.349 2.719 -4.351
C 2.951 -3.952 3.768
H -0.224 1.559 -5.924
N -2.095 2.723 -0.990
N 0.318 -1.735 1.040
C -2.607 2.680 -2.343
C -0.354 -0.707 0.408
N -1.732 0.430 -1.141
C 1.997 -3.345 2.774
C -1.539 2.504 -3.378
H -1.561 3.557 -0.807
H 2.290 -1.519 3.641
O 1.454 -4.009 1.907
C 1.022 -1.199 2.076
C -1.455 1.577 -0.503
H 1.280 0.819 2.881
N -0.312 3.072 -3.278
H 0.343 -2.719 0.827
C -1.192 -0.703 -0.690
H 3.128 -3.317 4.633
C 0.836 0.160 2.156
C -0.621 1.672 0.610
N 1.807 -1.997 2.902
C -0.048 0.496 1.085
N -1.675 1.802 -4.494
N -0.485 1.976 -5.047
H -0.438 2.629 1.079
H -3.133 3.616 -2.526
H 2.551 -4.908 4.091
H -3.316 1.865 -2.441
H 3.900 -4.135 3.265
H -1.438 -1.610 -1.228

Frequencies (harmonic, cm-1): 22, 27, 38, 40, 52, 72, 109, 118, 185, 193, 215, 248, 292, 314, 328, 372, 390, 438, 466, 489, 507, 539, 551, 577, 588, 622, 632, 678, 679, 692, 708, 734, 742, 762, 771, 779, 810, 848, 863, 918, 945, 967, 1009, 1014, 1034, 1046, 1059, 1062, 1121, 1140, 1161, 1183, 1212, 1240, 1255, 1258, 1262, 1269, 1313, 1331, 1354, 1381, 1394, 1408, 1442, 1466, 1474, 1482, 1484, 1500, 1508, 1540, 1541, 1551, 1609, 1638, 1684, 1747, 3059, 3074, 3138, 3148, 3162, 3167, 3186, 3252, 3595, 3618, 3657, 3664
Zero-point energy: 154.7 kcal/mol
Entropy at 298.15 K (vibrations below 60 cm^-1 counted as 60): 562.6 J/(mol K)
Rotational constants (GHz): 0.915, 0.137, 0.131

**CC(=O)Nc1cc2ccccc2cc1NC(=O)c1nnn[nH]1, C14H12N6O2**

34
C14H12N6O2
N -0.298 1.448 0.185
C 0.069 -2.592 -0.992
N -0.192 4.090 1.276
C 0.891 -2.040 0.015
C -1.709 -2.296 -2.641
N -2.290 4.374 0.893
C 3.241 1.018 2.681
H 3.089 0.257 3.444
H -1.713 0.237 -1.707
C -0.182 0.113 -0.243
O -2.566 1.772 -0.068
N -1.844 5.511 1.438
H 0.899 -4.583 -0.901
C -1.449 2.146 0.249
C 2.391 0.814 1.456
H 3.006 1.996 3.095
H -3.250 4.240 0.624
H -2.228 -4.018 -3.778
C 0.170 -3.948 -1.388
C -1.272 3.514 0.798
C -1.592 -3.612 -3.005
H 4.284 1.026 2.377
H 0.570 1.930 0.407
H -2.434 -1.653 -3.121
H -0.561 -5.483 -2.668
C -0.881 -1.754 -1.626
O 2.426 1.582 0.510
C -0.981 -0.400 -1.235
N 1.557 -0.267 1.487
H 1.670 -0.910 2.250
H 1.628 -2.669 0.500
C 0.774 -0.728 0.396
N -0.583 5.332 1.665
C -0.643 -4.447 -2.372

Frequencies (harmonic, cm-1): 29, 35, 38, 50, 62, 76, 89, 115, 137, 159, 183, 214, 255, 286, 298, 306, 321, 353, 448, 477, 479, 486, 489, 516, 541, 563, 618, 629, 632, 636, 676, 706, 742, 751, 758, 762, 770, 787, 804, 839, 854, 893, 903, 917, 950, 974, 986, 998, 1003, 1026, 1038, 1062, 1069, 1077, 1094, 1132, 1163, 1180, 1200, 1232, 1254, 1258, 1268, 1292, 1309, 1360, 1366, 1397, 1408, 1420, 1472, 1478, 1479, 1496, 1504, 1523, 1542, 1571, 1604, 1625, 1649, 1682, 1742, 1750, 3061, 3149, 3150, 3172, 3176, 3182, 3196, 3208, 3222, 3448, 3640, 3653
Zero-point energy: 160.9 kcal/mol
Entropy at 298.15 K (vibrations below 60 cm^-1 counted as 60): 587.3 J/(mol K)
Rotational constants (GHz): 0.495, 0.169, 0.130

**CC(=O)Nc1cc[nH]c1/C=C/C=N\OC(C)=O, C11H13N3O3**

30
C11H13N3O3
H -0.754 6.011 1.375
N 1.873 -2.988 0.935
N -1.435 0.194 -1.869
H 3.143 -6.455 0.546
O -2.362 4.676 -0.190
H -2.733 3.188 -1.987
H 3.735 -4.790 0.809
H 2.388 -5.377 1.754
H 1.684 -1.209 1.781
O 1.416 -3.701 -0.199
C -2.201 2.283 -1.770
H 0.394 0.608 0.978
C -0.889 4.975 1.668
C -0.849 0.754 -0.755
H -1.604 4.948 2.489
C 1.369 -1.804 0.931
N -0.932 2.975 0.298
H 0.058 4.567 2.014
C -1.473 4.219 0.499
H -1.292 -0.749 -2.175
H -2.798 0.846 -3.361
C -1.319 2.066 -0.687
H 0.174 -1.831 -0.870
H -0.199 2.693 0.922
C -2.245 1.100 -2.475
O 1.555 -5.629 -1.226
C 0.042 0.056 0.112
C 2.861 -5.434 0.777
C 1.915 -4.975 -0.289
C 0.477 -1.217 -0.035

Frequencies (harmonic, cm-1): 19, 26, 34, 39, 42, 94, 95, 101, 140, 158, 186, 191, 206, 274, 303, 334, 364, 367, 445, 468, 474, 530, 536, 546, 573, 585, 616, 637, 692, 695, 750, 762, 832, 844, 867, 882, 919, 925, 960, 976, 978, 1019, 1032, 1056, 1068, 1074, 1102, 1166, 1181, 1248, 1262, 1293, 1304, 1324, 1348, 1364, 1406, 1408, 1448, 1471, 1478, 1482, 1490, 1499, 1517, 1547, 1614, 1661, 1664, 1764, 1831, 3056, 3075, 3135, 3143, 3152, 3158, 3164, 3184, 3208, 3271, 3309, 3656, 3686
Zero-point energy: 146.9 kcal/mol
Entropy at 298.15 K (vibrations below 60 cm^-1 counted as 60): 570.8 J/(mol K)
Rotational constants (GHz): 1.191, 0.149, 0.132

**CC(=O)Nc1cc[nH]c1CO[C@H]1CCCN1C(C)=O, C13H19N3O3**

38
C13H19N3O3
N 1.335 0.863 -1.452
C 1.303 1.010 -2.805
C -0.919 0.947 1.792
H 0.766 3.102 -2.479
H -2.373 -2.788 0.898
C -1.302 -2.766 1.094
C -0.904 -1.513 1.827
H 1.929 -2.013 1.897
H -3.179 1.507 -0.600
O 0.298 1.491 1.308
H -1.777 2.876 1.295
H 2.000 -1.890 -2.300
C 1.648 -0.315 -0.759
O -0.293 -1.545 2.890
N 2.004 -1.658 0.960
C 0.851 2.372 -3.281
C -1.954 -0.218 -0.050
C 1.464 0.719 1.612
H 2.391 -3.461 -0.108
H -0.875 0.854 2.876
H 1.392 0.302 2.619
H 2.282 1.441 1.592
H -1.024 -3.620 1.702
H 1.003 1.623 -0.881
C 1.692 -0.368 0.617
C 1.937 -1.612 -1.266
H -2.892 -0.772 -0.008
H -0.782 -2.813 0.136
C -2.032 1.821 1.248
H -2.934 1.645 1.834
C 2.146 -2.416 -0.168
C -2.200 1.292 -0.180
H 1.560 2.730 -4.023
H -1.356 -0.608 -0.874
H -1.450 1.738 -0.829
H -0.116 2.264 -3.770
O 1.598 0.122 -3.585
N -1.239 -0.344 1.222

Frequencies (harmonic, cm-1): 20, 39, 56, 66, 79, 82, 98, 118, 130, 153, 161, 177, 210, 228, 232, 287, 303, 343, 358, 390, 418, 450, 504, 517, 552, 564, 588, 609, 631, 636, 648, 660, 671, 718, 746, 816, 843, 865, 871, 886, 926, 932, 942, 962, 972, 1003, 1014, 1021, 1045, 1056, 1060, 1080, 1084, 1093, 1115, 1134, 1187, 1202, 1226, 1242, 1261, 1271, 1276, 1308, 1325, 1346, 1356, 1364, 1375, 1389, 1394, 1404, 1418, 1451, 1456, 1478, 1480, 1488, 1492, 1494, 1497, 1499, 1504, 1529, 1534, 1546, 1662, 1710, 1747, 3040, 3044, 3046, 3051, 3068, 3078, 3090, 3090, 3098, 3119, 3129, 3131, 3142, 3147, 3170, 3268, 3298, 3614, 3652
Zero-point energy: 200.6 kcal/mol
Entropy at 298.15 K (vibrations below 60 cm^-1 counted as 60): 587.7 J/(mol K)
Rotational constants (GHz): 0.519, 0.356, 0.277

**CC(=O)Nc1ccc(B(O)O)nc1N[C@H](C)OC(=O)c1nnsn1, C11H13BN6O5S**

37
C11H13BN6O5S
H 1.650 0.212 5.603
H 2.374 2.854 1.442
H -0.313 4.065 -3.761
O 0.102 3.847 -2.923
C 0.187 2.176 -1.045
H -2.995 -2.778 0.368
N 1.687 0.580 2.496
H 1.536 3.809 -0.720
N -0.431 -0.705 0.956
O -0.893 -1.905 -0.970
B -0.388 2.677 -2.422
C 1.945 -0.350 4.721
H -2.682 -1.882 1.860
C -2.219 -2.327 0.981
C 1.153 2.876 -0.335
C 0.102 0.506 0.568
H -0.496 -0.829 1.959
N -0.831 -1.940 -4.551
C 1.049 0.059 3.580
O -2.227 -0.768 -2.406
O -0.163 -0.083 3.637
H -2.170 -0.502 -0.190
N -0.319 1.013 -0.585
O -1.332 1.995 -3.106
H 2.677 0.727 2.591
C -1.304 -1.503 -2.162
H 3.001 -0.187 4.524
C -1.497 -1.265 0.193
C 1.101 1.149 1.336
N 0.659 -2.761 -3.006
N 0.014 -2.498 -5.350
H -1.619 1.178 -2.680
S 1.232 -3.185 -4.450
C 1.612 2.345 0.866
H -1.521 -3.100 1.297
H 1.776 -1.405 4.927
C -0.456 -2.096 -3.243

Frequencies (harmonic, cm-1): 11, 20, 22, 36, 50, 70, 74, 89, 96, 108, 112, 119, 155, 176, 189, 213, 233, 242, 250, 277, 310, 342, 369, 389, 402, 442, 468, 481, 508, 515, 527, 544, 552, 559, 597, 604, 604, 617, 637, 658, 664, 720, 728, 737, 788, 795, 808, 840, 850, 863, 872, 881, 954, 970, 982, 990, 1006, 1020, 1026, 1042, 1061, 1083, 1124, 1154, 1171, 1200, 1223, 1243, 1252, 1269, 1300, 1301, 1369, 1372, 1385, 1407, 1409, 1424, 1447, 1462, 1479, 1479, 1492, 1497, 1503, 1505, 1543, 1572, 1629, 1641, 1741, 1786, 3053, 3061, 3118, 3139, 3148, 3148, 3150, 3173, 3218, 3506, 3632, 3754, 3857
Zero-point energy: 168.2 kcal/mol
Entropy at 298.15 K (vibrations below 60 cm^-1 counted as 60): 671.4 J/(mol K)
Rotational constants (GHz): 0.288, 0.146, 0.119